Geometry and vibrations (computed, isolated molecules, Å, at the energy minimum):

C=CC[C@@H](OC(C)=O)P(C)C, C8H15O2P:

Frequencies (harmonic, cm-1): 34, 41, 56, 66, 78, 98, 135, 178, 187, 202, 232, 241, 274, 301, 363, 407, 451, 477, 599, 609, 658, 690, 732, 802, 832, 852, 883, 908, 936, 945, 959, 971, 1006, 1021, 1040, 1068, 1078, 1133, 1247, 1269, 1275, 1314, 1324, 1329, 1346, 1372, 1409, 1455, 1465, 1471, 1478, 1479, 1481, 1484, 1488, 1694, 1797, 3032, 3034, 3037, 3064, 3073, 3089, 3121, 3126, 3128, 3131, 3139, 3141, 3156, 3180, 3236
Zero-point energy: 570.7 kJ/mol
Entropy at 298.15 K (vibrations below 60 cm^-1 counted as 60): 506.8 J/(mol K)
Rotational constants (GHz): 1.136, 0.737, 0.555

26
C8H15O2P
C 1.9406 2.5496 -0.9490
C 2.1702 1.2661 -0.6777
C 1.3837 0.1353 -1.2631
C 0.6245 -0.6476 -0.1964
O -0.3012 0.2479 0.4533
C 0.0180 0.6651 1.6963
C -1.0059 1.6388 2.1979
O 0.9847 0.2930 2.3091
P -0.2524 -2.1203 -0.8977
C -1.1332 -2.6678 0.6149
C -1.6389 -1.2922 -1.7712
H 1.1596 2.8432 -1.6384
H 2.5278 3.3350 -0.4960
H 2.9497 0.9998 0.0278
H 0.6809 0.5210 -2.0045
H 2.0498 -0.5671 -1.7701
H 1.3224 -1.0164 0.5568
H -1.0860 2.4718 1.5028
H -0.7162 1.9936 3.1802
H -1.9786 1.1527 2.2484
H -1.7105 -1.8590 1.0634
H -0.4129 -3.0410 1.3421
H -1.8060 -3.4845 0.3568
H -2.3542 -2.0544 -2.0787
H -2.1408 -0.5636 -1.1359
H -1.2750 -0.7990 -2.6713

[SiH3]CSSCc1ccncc1, C7H11NS2Si:

Frequencies (harmonic, cm-1): 29, 41, 72, 79, 107, 152, 169, 191, 231, 305, 338, 385, 494, 519, 521, 556, 573, 676, 687, 740, 760, 782, 829, 829, 844, 881, 895, 937, 959, 967, 979, 1002, 1008, 1089, 1091, 1101, 1144, 1151, 1232, 1240, 1261, 1280, 1368, 1434, 1445, 1469, 1530, 1610, 1645, 2258, 2263, 2265, 3058, 3060, 3122, 3126, 3172, 3174, 3191, 3200
Zero-point energy: 427.8 kJ/mol
Entropy at 298.15 K (vibrations below 60 cm^-1 counted as 60): 471.9 J/(mol K)
Rotational constants (GHz): 0.827, 0.665, 0.429

22
C7H11NS2Si
Si 1.2421 0.5132 -2.8835
C 1.2432 -0.6625 -1.4158
S 2.4345 -0.0859 -0.1820
S 2.0848 -1.2561 1.4422
C 0.8356 -0.2967 2.3747
C -0.3918 -0.0317 1.5669
C -0.5880 1.1959 0.9442
C -1.6991 1.3681 0.1242
N -2.6094 0.4196 -0.1023
C -2.4233 -0.7519 0.5174
C -1.3452 -1.0239 1.3462
H 2.6043 0.6406 -3.4350
H 0.3402 -0.0301 -3.9157
H 0.7661 1.8406 -2.4523
H 0.2434 -0.6736 -0.9824
H 1.5043 -1.6726 -1.7300
H 1.2945 0.6284 2.7156
H 0.6174 -0.9244 3.2395
H 0.1204 2.0014 1.0771
H -1.8605 2.3124 -0.3799
H -3.1741 -1.5094 0.3328
H -1.2394 -2.0011 1.7981

CC[C@@H]1CC[C@@H](OCCO)[C@@H](N)C[C@@H]1[Si](C)(C)CC(=O)O, C15H31NO4Si:

Frequencies (harmonic, cm-1): 32, 57, 60, 74, 86, 88, 96, 109, 130, 139, 143, 153, 154, 163, 170, 186, 192, 204, 205, 207, 230, 235, 246, 255, 272, 298, 317, 325, 358, 368, 388, 412, 428, 439, 483, 514, 543, 571, 617, 649, 678, 685, 700, 716, 734, 755, 759, 768, 811, 818, 836, 841, 852, 862, 884, 889, 923, 926, 940, 943, 953, 996, 1012, 1039, 1043, 1062, 1068, 1074, 1085, 1103, 1114, 1128, 1143, 1157, 1164, 1168, 1181, 1197, 1228, 1248, 1249, 1264, 1271, 1278, 1281, 1288, 1292, 1305, 1307, 1324, 1333, 1347, 1364, 1371, 1381, 1390, 1400, 1408, 1413, 1415, 1417, 1427, 1434, 1458, 1460, 1467, 1469, 1472, 1477, 1484, 1494, 1498, 1504, 1509, 1518, 1529, 1540, 1654, 1767, 2947, 2981, 2989, 3004, 3016, 3020, 3025, 3028, 3031, 3034, 3040, 3043, 3046, 3058, 3070, 3072, 3078, 3084, 3096, 3104, 3107, 3108, 3112, 3114, 3116, 3119, 3125, 3436, 3487, 3572, 3844
Zero-point energy: 1203.7 kJ/mol
Entropy at 298.15 K (vibrations below 60 cm^-1 counted as 60): 696.7 J/(mol K)
Rotational constants (GHz): 0.323, 0.269, 0.187

52
C15H31NO4Si
C 3.5427 -1.2416 1.9848
C 2.1592 -0.6263 1.8154
C 1.5258 -0.9233 0.4539
C 2.3364 -0.3958 -0.7395
C 2.5509 1.1137 -0.8444
C 1.2839 1.9626 -0.9008
O 0.4834 1.4095 -1.9294
C -0.6948 2.1156 -2.2654
C -1.3870 1.2740 -3.3171
O -2.7761 1.6286 -3.3028
C 0.6123 2.0813 0.4749
N -0.1935 3.3099 0.5320
C -0.2856 0.9087 0.8963
C 0.0436 -0.4934 0.3610
Si -1.1652 -1.7754 1.0270
C -1.1103 -1.9837 2.8862
C -0.8738 -3.4170 0.1911
C -2.9377 -1.2246 0.6104
C -3.0565 -0.6766 -0.7727
O -2.8780 -1.3187 -1.7855
O -3.3433 0.6323 -0.7873
H 3.5175 -2.3152 1.7919
H 4.2653 -0.7997 1.2995
H 3.9161 -1.0924 2.9972
H 1.4997 -1.0084 2.5979
H 2.2243 0.4507 1.9796
H 1.5538 -2.0141 0.3415
H 1.8356 -0.7315 -1.6489
H 3.3206 -0.8700 -0.7405
H 3.1655 1.4738 -0.0157
H 3.1185 1.3023 -1.7573
H 1.5724 2.9849 -1.1902
H -0.4541 3.1178 -2.6346
H -1.3507 2.2323 -1.4045
H -0.9643 1.4457 -4.3073
H -1.2682 0.2219 -3.0544
H -3.2170 1.1186 -3.9854
H 1.4485 2.1400 1.1810
H 0.4085 4.1235 0.5105
H -0.6964 3.3488 1.4103
H -0.2983 0.8993 1.9920
H -1.3027 1.1583 0.5855
H -0.1946 -0.4858 -0.7088
H -1.1842 -1.0256 3.4029
H -1.9421 -2.6062 3.2211
H -0.1875 -2.4689 3.2065
H 0.1079 -3.8291 0.4272
H -1.6236 -4.1428 0.5109
H -0.9556 -3.3104 -0.8911
H -3.3023 -0.5014 1.3376
H -3.5496 -2.1264 0.6727
H -3.2997 0.9504 -1.7155

CC[C@@H]1CC[C@@H](OCCO)[C@@H](N)C[C@H]1[Si](C)(C)CC(=O)O, C15H31NO4Si:

Frequencies (harmonic, cm-1): 11, 29, 34, 38, 47, 58, 63, 70, 95, 105, 127, 146, 151, 155, 166, 176, 180, 192, 206, 220, 227, 242, 249, 268, 283, 312, 324, 340, 354, 381, 388, 408, 429, 477, 483, 533, 541, 560, 585, 612, 637, 665, 689, 692, 710, 736, 745, 782, 789, 821, 834, 846, 853, 864, 870, 875, 906, 907, 918, 922, 937, 972, 992, 1029, 1045, 1066, 1084, 1088, 1091, 1094, 1108, 1121, 1127, 1133, 1151, 1157, 1175, 1179, 1208, 1229, 1234, 1246, 1253, 1266, 1278, 1291, 1294, 1296, 1328, 1341, 1351, 1359, 1365, 1368, 1379, 1387, 1393, 1394, 1405, 1408, 1417, 1428, 1436, 1450, 1456, 1457, 1462, 1469, 1471, 1480, 1486, 1500, 1505, 1506, 1508, 1516, 1518, 1648, 1795, 2967, 2983, 2999, 3016, 3020, 3022, 3023, 3027, 3028, 3028, 3033, 3037, 3043, 3050, 3058, 3066, 3068, 3074, 3080, 3105, 3109, 3110, 3110, 3113, 3116, 3116, 3134, 3490, 3578, 3769, 3828
Zero-point energy: 1200.2 kJ/mol
Entropy at 298.15 K (vibrations below 60 cm^-1 counted as 60): 722.0 J/(mol K)
Rotational constants (GHz): 0.346, 0.164, 0.131

52
C15H31NO4Si
C 0.8978 -3.2542 -2.3783
C 1.0182 -1.7522 -2.1621
C 0.7284 -1.3021 -0.7271
C -0.6339 -1.7798 -0.2054
C -1.8404 -1.4873 -1.0945
C -2.3842 -0.0704 -1.0229
O -2.8917 0.2088 0.2840
C -4.2350 -0.1944 0.4738
C -4.5949 0.1445 1.8986
O -4.4508 1.5278 2.1558
C -1.3817 1.0292 -1.3484
N -2.1531 2.2648 -1.4831
C -0.2401 1.1205 -0.3217
C 0.9822 0.2262 -0.5741
Si 2.2791 0.4867 0.7643
C 3.8964 -0.2955 0.2569
C 1.6929 -0.2050 2.3931
C 2.5579 2.3546 0.9841
C 3.7527 2.6063 1.8313
O 3.7948 2.5315 3.0347
O 4.8546 2.8868 1.0955
H 1.5185 -3.7978 -1.6641
H -0.1276 -3.6012 -2.2542
H 1.2220 -3.5320 -3.3802
H 2.0351 -1.4353 -2.4082
H 0.3640 -1.2176 -2.8560
H 1.4601 -1.8381 -0.1077
H -0.5726 -2.8610 -0.0680
H -0.8101 -1.3635 0.7891
H -2.6514 -2.1626 -0.8127
H -1.6140 -1.7162 -2.1381
H -3.2065 0.0321 -1.7386
H -4.8843 0.3443 -0.2238
H -4.3534 -1.2706 0.3083
H -3.9717 -0.4439 2.5784
H -5.6379 -0.1050 2.0846
H -3.5543 1.7561 1.8983
H -0.9554 0.8052 -2.3311
H -2.6319 2.4511 -0.6096
H -1.5362 3.0489 -1.6520
H -0.6564 0.9566 0.6759
H 0.1089 2.1566 -0.3342
H 1.4374 0.5765 -1.5101
H 3.7832 -1.3677 0.0906
H 4.6530 -0.1600 1.0311
H 4.2785 0.1517 -0.6616
H 0.7292 0.2197 2.6788
H 2.4062 0.0352 3.1826
H 1.5827 -1.2895 2.3496
H 1.6848 2.7660 1.4890
H 2.6760 2.8257 0.0091
H 5.5747 2.9895 1.7304

CC[C@@H]1CC[C@@H](OCCO)[C@H](N)C[C@H]1[Si](C)(C)CC(=O)O, C15H31NO4Si:

Frequencies (harmonic, cm-1): 12, 26, 26, 44, 62, 66, 74, 90, 104, 119, 123, 141, 153, 167, 174, 181, 196, 202, 212, 231, 236, 252, 253, 274, 291, 307, 338, 349, 371, 383, 410, 425, 441, 462, 477, 512, 540, 554, 612, 613, 634, 657, 679, 689, 696, 742, 747, 768, 777, 818, 824, 847, 855, 867, 872, 889, 902, 912, 917, 932, 960, 983, 1000, 1038, 1048, 1063, 1075, 1085, 1086, 1093, 1114, 1123, 1136, 1143, 1152, 1161, 1183, 1216, 1224, 1230, 1236, 1244, 1254, 1271, 1279, 1289, 1294, 1295, 1302, 1328, 1341, 1348, 1366, 1368, 1379, 1383, 1387, 1397, 1401, 1409, 1416, 1417, 1443, 1453, 1460, 1461, 1464, 1471, 1474, 1482, 1495, 1498, 1506, 1508, 1510, 1516, 1520, 1664, 1793, 2942, 2990, 2996, 3003, 3016, 3022, 3026, 3026, 3027, 3032, 3033, 3045, 3048, 3051, 3061, 3064, 3077, 3082, 3088, 3105, 3108, 3110, 3110, 3112, 3114, 3116, 3144, 3481, 3554, 3765, 3814
Zero-point energy: 1201.8 kJ/mol
Entropy at 298.15 K (vibrations below 60 cm^-1 counted as 60): 710.0 J/(mol K)
Rotational constants (GHz): 0.310, 0.213, 0.156

52
C15H31NO4Si
C -1.4100 3.6054 -1.8098
C -0.4173 3.1349 -0.7557
C 0.0861 1.6969 -0.9481
C -1.0636 0.7014 -1.1692
C -2.1030 0.6562 -0.0471
C -1.8045 -0.3357 1.0732
O -2.2484 -1.6488 0.7172
C -3.6207 -1.8775 0.9748
C -3.9883 -3.1543 0.2616
O -3.7898 -3.0274 -1.1336
C -0.3337 -0.4853 1.4205
N -0.2512 -1.1786 2.7067
C 0.3945 0.8563 1.5043
C 1.0567 1.3251 0.1971
Si 2.5649 0.3266 -0.3396
C 3.7102 0.1405 1.1244
C 3.4331 1.2746 -1.6963
C 2.2159 -1.4156 -1.0540
C 2.5874 -2.4734 -0.0776
O 1.9090 -2.8690 0.8393
O 3.8420 -2.9365 -0.2824
H -1.6081 4.6715 -1.7075
H -1.0204 3.4334 -2.8147
H -2.3633 3.0842 -1.7304
H 0.4578 3.7892 -0.7711
H -0.8535 3.2464 0.2400
H 0.6557 1.7065 -1.8855
H -1.5624 0.9796 -2.0983
H -0.6664 -0.3017 -1.3397
H -2.2276 1.6515 0.3820
H -3.0750 0.3897 -0.4659
H -2.3290 -0.0293 1.9860
H -4.2309 -1.0556 0.5880
H -3.7949 -1.9662 2.0532
H -3.3951 -3.9799 0.6651
H -5.0425 -3.3776 0.4152
H -2.8926 -2.6995 -1.2411
H 0.1160 -1.0888 0.6256
H -0.7888 -2.0353 2.6282
H 0.7047 -1.4865 2.8453
H 1.1697 0.7610 2.2678
H -0.2911 1.6197 1.8858
H 1.5736 2.2644 0.4537
H 3.9160 1.1154 1.5695
H 4.6611 -0.2991 0.8208
H 3.2805 -0.4957 1.8997
H 3.6299 2.3048 -1.3948
H 2.8465 1.3017 -2.6154
H 4.3903 0.8052 -1.9292
H 2.8059 -1.5295 -1.9621
H 1.1605 -1.5167 -1.2962
H 4.0041 -3.5787 0.4203

C[S@@](=O)c1ccc(-c2cccs2)[nH]1, C9H9NOS2:

Frequencies (harmonic, cm-1): 16, 39, 81, 92, 128, 169, 230, 263, 304, 331, 360, 387, 425, 499, 541, 570, 601, 634, 653, 686, 695, 703, 763, 785, 830, 858, 864, 909, 912, 947, 964, 976, 1041, 1057, 1075, 1092, 1102, 1176, 1245, 1266, 1311, 1329, 1371, 1430, 1450, 1452, 1460, 1466, 1506, 1548, 1627, 3042, 3153, 3158, 3206, 3227, 3245, 3257, 3260, 3613
Zero-point energy: 426.9 kJ/mol
Entropy at 298.15 K (vibrations below 60 cm^-1 counted as 60): 465.1 J/(mol K)
Rotational constants (GHz): 1.722, 0.304, 0.271

22
C9H9NOS2
C -0.5063 -2.8193 -2.6435
S -1.7043 -2.5171 -1.3368
O -1.1879 -3.2271 -0.1356
C -1.3010 -0.8248 -1.0450
C -1.6425 0.3652 -1.6471
C -0.9914 1.3869 -0.9125
C -0.2909 0.7871 0.1196
C 0.5285 1.3592 1.1676
C 1.4144 0.7262 2.0035
C 2.0500 1.6165 2.9093
C 1.6410 2.9082 2.7444
S 0.4731 3.0476 1.4995
N -0.4856 -0.5631 0.0156
H -0.7535 -2.1896 -3.4960
H 0.4851 -2.5891 -2.2599
H -0.5854 -3.8712 -2.9086
H -2.2755 0.4849 -2.5091
H -1.0225 2.4444 -1.1133
H 1.6185 -0.3334 1.9618
H 2.7798 1.3126 3.6429
H 1.9592 3.7826 3.2854
H -0.2029 -1.2867 0.6581